## Tautomeric equilibria, computed (isolated molecules, 298.15 K, machine-learned potential, ±1.7 kJ/mol)

| tautomer A | tautomer B | ΔH (A to B) (kJ/mol) | ΔG (A to B) (kJ/mol) |
| --- | --- | --- | --- |
| NC1=CC(=O)C=CC1=O | N=C1C=C(O)C=CC1=O | 51 | 52 |
| C#CC1C=CC=CC1=O | C#CC1=CC=CCC1=O | -26 | -27 |
| C#CC1C=CC=CC1=O | C#Cc1ccccc1O | -116 | -113 |
| C=CC1C=CC=CC1=O | C=CC1=CC=CCC1=O | -21 | -22 |
| C=CC1C=CC=CC1=O | C=Cc1ccccc1O | -92 | -91 |
| CC1C=CC=CC1=O | CC1=CC=CCC1=O | -14 | -16 |
| CC1C=CC=CC1=O | Cc1ccccc1O | -84 | -83 |
| CCC1C=CC=CC1=O | CCc1ccccc1O | -81 | -80 |
| CCC1C=CC=CC1=O | CCC1=CC=CCC1=O | -11 | -12 |
| COC1C=CC=CC1=O | COc1ccccc1O | -110 | -107 |
| COC1C=CC=CC1=O | COC1=CC=CCC1=O | -26 | -26 |